**Reaction energies, calculated (gas phase, 298.15 K, ±0.4 to 0.9 kcal/mol)**

reaction	type	heat of reaction (kcal/mol)	Gibbs energy of reaction (kcal/mol)
COC(=N)CCCl + O = COC(=N)CCO + Cl	exchange of chlorine for hydroxyl	4.3	5.4
COC(=N)CCCl + ClCl = COC(=N)C(Cl)CCl + Cl	chlorination of a saturated carbon	-27.1	-26.3
COC(=N)CCCl + C = CCCCl + COC=N	exchange of groups with methane	7.1	5.2
COC(=N)CCCl + ClCl = N=C(CCCl)OCCl + Cl	chlorination of a saturated carbon	-28.7	-28.0
COC(=N)CCCl = C=CC(=N)OC + Cl	loss of hydrogen chloride	13.5	3.1
COC(=N)CCCl + [H][H] = COC(N)CCCl	hydrogenation of the C=N bond	-14.5	-5.9
COC(=N)CCCl + C = CCCl + COC(C)=N	exchange of groups with methane	1.4	-0.9
COCNC(=O)C(CO)CSC + ClCl = CSCC(CO)C(=O)NCOCCl + Cl	chlorination of a saturated carbon	-30.8	-30.3
COCNC(=O)C(CO)CSC + O = COCN + CSCC(CO)C(=O)O	hydrolysis of the C(=O)-N bond	6.3	3.7
COCNC(=O)C(CO)CSC + ClCl = COC(Cl)NC(=O)C(CO)CSC + Cl	chlorination of a saturated carbon	-30.7	-30.7
COCNC(=O)C(CO)CSC + OO = COCNC(=O)C(CO)CS(C)=O + O	oxidation of the sulfur atom with hydrogen peroxide	-55.5	-53.7
COCNC(=O)C(CO)CSC = COCNC(=O)C(C=O)CSC + [H][H]	loss of hydrogen from the alcohol	20.7	10.8
COCNC(=O)C(CO)CSC + C = CO + COCNC(=O)C(C)CSC	exchange of groups with methane	8.0	4.8
COCNC(=O)C(CO)CSC + C = CCSC + COCNC(=O)CCO	exchange of groups with methane	4.1	0.6
COCNC(=O)C(CO)CSC = C=C(CSC)C(=O)NCOC + O	loss of water	9.7	-2.5
C#Cc1cocc1-c1ccccc1 + O[N+](=O)[O-] = C#Cc1coc([N+](=O)[O-])c1-c1ccccc1 + O	nitration of the aromatic ring with nitric acid	-22.8	-21.5
C#Cc1cocc1-c1ccccc1 + ClCl = C#Cc1coc(Cl)c1-c1ccccc1 + Cl	chlorination of the aromatic ring	-26.3	-25.9
C#Cc1cocc1-c1ccccc1 + O[N+](=O)[O-] = C#Cc1cocc1-c1ccc([N+](=O)[O-])cc1 + O	nitration of the aromatic ring with nitric acid	-30.7	-29.3
C#Cc1cocc1-c1ccccc1 + ClCl = C#Cc1cocc1-c1cccc(Cl)c1 + Cl	chlorination of the aromatic ring	-29.5	-28.9
C#Cc1cocc1-c1ccccc1 + C = C#C + Cc1cocc1-c1ccccc1	exchange of groups with methane	8.1	7.9
C#Cc1cocc1-c1ccccc1 + [H][H] = C=Cc1cocc1-c1ccccc1	hydrogenation of the C#C bond to C=C	-40.3	-31.5
CC(O)C=CS + Cl = CC(O)CC(S)Cl	addition of hydrogen chloride to the C=C bond	-12.9	-2.1
CC(O)C=CS = CC(=O)C=CS + [H][H]	loss of hydrogen from the alcohol	9.4	1.1
CC(O)C=CS + O = CC(O)C(O)CS	addition of water to the C=C bond	-11.8	0.0
CC(O)C=CS + O = CC(O)CC(O)S	addition of water to the C=C bond	-12.3	-0.4
CC(O)C=CS + ClCl = CC(O)(Cl)C=CS + Cl	chlorination of a saturated carbon	-34.1	-33.2
CC(O)C=CS + Br = CC(O)CC(S)Br	addition of hydrogen bromide to the C=C bond	-15.5	-4.7
CC(O)C=CS + BrBr = CC(O)C(Br)C(S)Br	addition of bromine to the C=C bond	-25.1	-13.2
CC(O)C=CS + C=CC=C = CC(O)C1CC=CCC1S	Diels-Alder reaction with 1,3-butadiene	-39.5	-23.5